One bond to hydrogen stretched or pressed: calculated positions (bohr) and forces (hartree/bohr, ±0.00018); atoms in the order of the SMILES, hydrogens last

molecule,bond,relaxed length (bohr),length (bohr),"force on H, away from its neighbour (hartree/bohr)",energy above the relaxed shape (hartree)
CSCOS(C)(=O)=O,C1–H11,2.054,1.806,0.1260,0.0136
CN(C)[C@H]1C(=O)NC(=O)[C@@H]1C(F)F,C4–H20,2.059,1.892,0.0729,0.0055
CSCC[C@H](Br)OC(C)=O,C1–H11,2.053,2.259,-0.0522,0.0060
COc1ccc(CC(O)(O)c2ccncc2)cc1,C13–H29,2.044,2.658,-0.0908,0.0376
C#CC[C@H]1CC[C@@H](C2CC2)C1=O,C10–H25,2.041,2.450,-0.0802,0.0201
Cc1ccc([C@H](O)/C=C\S)cc1,C1–H13,2.056,1.809,0.1255,0.0136

CSCOS(C)(=O)=O:

16
positions, forces
C -0.327 -3.975 -3.426 -0.0675 0.0045 -0.1012
S -0.003 -0.905 -4.859 -0.0001 0.0008 -0.0008
C -1.204 0.952 -2.341 -0.0005 0.0000 -0.0003
O 0.602 0.971 -0.274 0.0005 -0.0001 0.0000
S -0.546 1.834 2.358 -0.0007 0.0001 0.0008
C 2.291 1.899 4.066 -0.0002 0.0007 0.0001
O -2.139 -0.121 3.308 0.0002 0.0002 -0.0003
O -1.535 4.328 2.110 0.0002 -0.0003 -0.0001
H -2.300 -4.375 -3.008 -0.0006 0.0001 -0.0018
H 0.368 -5.345 -4.790 -0.0014 0.0005 -0.0010
H 0.664 -4.076 -1.919 0.0696 -0.0058 0.1049
H -2.989 0.185 -1.657 0.0002 0.0001 0.0000
H -1.464 2.876 -3.013 0.0001 -0.0002 0.0000
H 3.107 0.020 4.069 0.0001 -0.0004 -0.0001
H 3.546 3.268 3.196 0.0001 -0.0001 0.0001
H 1.790 2.478 5.972 0.0001 -0.0002 -0.0003

CN(C)[C@H]1C(=O)NC(=O)[C@@H]1C(F)F:

23
positions, forces
C -1.539 -2.134 -4.104 0.0006 -0.0002 0.0010
N -1.462 -0.162 -2.180 -0.0001 0.0017 -0.0013
C -0.523 2.193 -3.245 -0.0007 0.0002 0.0003
C -0.103 -0.947 0.072 0.0176 0.0647 -0.0133
C 2.783 -0.829 -0.220 0.0002 0.0020 0.0003
O 4.066 -1.932 -1.740 0.0002 -0.0005 -0.0003
N 3.690 0.901 1.529 0.0011 0.0000 -0.0001
C 1.875 1.926 3.091 -0.0002 0.0003 0.0000
O 2.242 3.444 4.746 0.0000 0.0000 0.0001
C -0.644 0.755 2.353 0.0005 0.0008 0.0001
C -1.687 -0.665 4.599 -0.0001 0.0004 -0.0001
F -3.938 -1.721 3.995 0.0001 -0.0001 0.0000
F -0.093 -2.590 5.213 0.0001 -0.0003 -0.0003
H -2.323 -3.852 -3.285 0.0000 0.0001 -0.0001
H 0.325 -2.561 -4.895 -0.0001 0.0000 0.0000
H -2.779 -1.512 -5.622 -0.0003 0.0000 -0.0002
H -1.804 2.804 -4.734 0.0002 -0.0001 0.0001
H -0.484 3.668 -1.807 0.0000 -0.0001 -0.0003
H 1.378 2.011 -4.057 0.0002 0.0000 -0.0001
H -0.574 -2.742 0.442 -0.0187 -0.0690 0.0141
H 5.539 1.339 1.682 -0.0005 -0.0001 0.0000
H -1.981 2.244 1.879 -0.0001 0.0003 0.0000
H -1.927 0.522 6.260 0.0000 -0.0001 0.0001

CSCC[C@H](Br)OC(C)=O:

21
positions, forces
C -5.552 -1.701 2.756 -0.0112 -0.0110 0.0445
S -2.370 -2.811 2.287 -0.0003 -0.0005 0.0014
C -2.023 -2.184 -1.049 -0.0005 0.0007 -0.0001
C -1.984 0.608 -1.774 0.0006 -0.0005 -0.0002
C 0.106 2.040 -0.470 0.0003 -0.0001 -0.0002
Br -0.008 5.595 -1.486 -0.0001 -0.0001 0.0000
O 2.428 0.975 -1.195 -0.0004 0.0002 0.0004
C 4.412 1.382 0.410 0.0000 -0.0003 -0.0004
C 6.759 0.194 -0.623 0.0005 0.0002 0.0001
O 4.223 2.537 2.345 -0.0001 0.0002 0.0003
H -6.120 -2.220 4.880 0.0130 0.0122 -0.0491
H -5.697 0.335 2.516 -0.0004 -0.0001 0.0019
H -6.842 -2.653 1.469 -0.0007 -0.0007 0.0015
H -0.249 -3.078 -1.586 0.0000 -0.0001 0.0001
H -3.539 -3.142 -2.063 -0.0001 -0.0001 -0.0002
H -3.771 1.513 -1.305 -0.0003 0.0001 0.0001
H -1.730 0.774 -3.814 0.0000 0.0001 0.0001
H -0.055 2.067 1.573 0.0000 0.0001 -0.0001
H 8.283 0.421 0.726 -0.0001 0.0000 -0.0001
H 7.249 1.103 -2.402 0.0000 0.0000 0.0000
H 6.429 -1.798 -1.006 -0.0001 -0.0001 0.0000

COc1ccc(CC(O)(O)c2ccncc2)cc1:

33
positions, forces
C 8.058 -3.638 -6.347 -0.0002 -0.0002 -0.0001
O 5.885 -4.872 -5.396 -0.0003 0.0004 0.0002
C 4.119 -3.400 -4.251 0.0007 -0.0001 -0.0006
C 2.007 -4.662 -3.311 -0.0006 -0.0004 0.0003
C 0.104 -3.313 -2.118 0.0006 -0.0005 -0.0004
C 0.251 -0.691 -1.830 0.0006 0.0007 0.0001
C -1.786 0.726 -0.450 -0.0003 -0.0002 -0.0002
C -1.128 1.177 2.341 0.0004 -0.0007 0.0000
O 0.885 2.923 2.348 -0.0003 0.0000 0.0008
O -0.415 -1.067 3.554 -0.0007 0.0006 0.0002
C -3.405 2.206 3.737 -0.0009 0.0021 0.0002
C -5.061 0.628 5.029 -0.0037 -0.0060 0.0035
C -7.168 1.687 6.187 -0.0526 -0.0369 0.0391
N -7.722 4.148 6.132 -0.0020 -0.0110 0.0031
C -6.117 5.640 4.879 0.0006 0.0005 -0.0005
C -3.958 4.775 3.663 0.0003 -0.0004 -0.0002
C 2.376 0.536 -2.779 -0.0001 0.0000 -0.0001
C 4.302 -0.786 -3.990 -0.0005 0.0000 0.0003
H 9.224 -5.107 -7.172 0.0001 -0.0001 0.0000
H 7.559 -2.260 -7.798 0.0000 0.0000 0.0000
H 9.100 -2.698 -4.838 0.0001 0.0002 0.0001
H 1.888 -6.687 -3.544 0.0001 0.0003 0.0001
H -1.532 -4.312 -1.406 -0.0005 -0.0002 0.0001
H -3.550 -0.336 -0.509 0.0001 0.0001 0.0001
H -2.126 2.565 -1.311 0.0000 0.0000 -0.0001
H 1.440 3.078 4.073 0.0000 0.0000 -0.0004
H 0.811 -1.880 2.481 0.0005 -0.0004 -0.0003
H -4.706 -1.377 5.149 0.0002 0.0004 -0.0001
H -8.873 0.141 7.516 0.0587 0.0523 -0.0455
H -6.584 7.632 4.849 -0.0001 -0.0005 0.0002
H -2.724 6.076 2.688 0.0000 0.0001 0.0001
H 2.543 2.560 -2.557 0.0000 -0.0001 0.0000
H 5.913 0.233 -4.710 0.0003 0.0002 0.0000

C#CC[C@H]1CC[C@@H](C2CC2)C1=O:

26
positions, forces
C -2.525 -5.588 -0.331 0.0000 0.0000 0.0000
C -0.330 -5.134 -0.737 -0.0001 -0.0001 0.0001
C 2.318 -4.520 -1.233 0.0000 0.0002 -0.0005
C 2.769 -1.677 -1.458 0.0003 0.0002 0.0004
C 1.147 -0.222 -3.350 0.0002 0.0002 -0.0002
C 1.129 2.489 -2.311 -0.0008 -0.0002 -0.0001
C 0.904 2.146 0.555 0.0000 -0.0003 0.0000
C -1.804 1.815 1.411 0.0020 0.0029 -0.0011
C -2.460 2.295 4.120 0.0006 0.0023 0.0006
C -3.308 4.120 2.105 0.0348 0.0626 -0.0028
C 2.337 -0.303 1.049 0.0002 -0.0004 -0.0009
O 3.024 -1.070 3.082 0.0001 -0.0001 0.0005
H -4.446 -6.028 0.041 -0.0001 0.0000 0.0001
H 3.475 -5.246 0.309 0.0002 -0.0001 0.0003
H 2.917 -5.464 -2.964 0.0000 0.0000 0.0001
H 4.770 -1.382 -1.904 -0.0003 -0.0001 0.0001
H -0.766 -0.993 -3.352 0.0000 0.0000 -0.0001
H 1.872 -0.333 -5.273 -0.0001 0.0000 0.0002
H 2.909 3.421 -2.773 0.0002 0.0001 0.0001
H -0.404 3.630 -3.077 0.0003 -0.0001 0.0002
H 1.758 3.677 1.637 -0.0002 0.0001 0.0002
H -2.825 0.301 0.489 -0.0004 0.0003 -0.0006
H -0.944 2.872 5.356 0.0002 -0.0003 0.0000
H -3.869 1.105 4.988 -0.0005 0.0003 0.0003
H -2.172 6.287 1.978 -0.0377 -0.0707 0.0037
H -5.289 4.160 1.621 0.0012 0.0035 -0.0003

Cc1ccc([C@H](O)/C=C\S)cc1:

24
positions, forces
C -2.219 6.396 -2.815 0.0042 -0.0803 -0.0880
C -1.080 3.958 -1.909 0.0000 -0.0014 -0.0022
C -1.054 1.829 -3.472 0.0001 0.0001 0.0004
C 0.008 -0.426 -2.667 -0.0001 -0.0009 -0.0008
C 1.085 -0.613 -0.267 0.0000 0.0005 0.0005
C 2.176 -3.090 0.650 -0.0002 -0.0005 0.0006
O 3.651 -4.305 -1.243 0.0005 0.0005 -0.0001
C 0.131 -4.922 1.338 0.0004 0.0003 -0.0009
C -0.862 -5.189 3.639 -0.0005 -0.0003 0.0008
S 0.001 -3.292 6.229 0.0001 0.0000 0.0000
C 1.076 1.499 1.294 0.0002 -0.0001 -0.0001
C 0.000 3.759 0.480 -0.0005 0.0004 -0.0003
H -2.281 7.620 -1.485 -0.0041 0.0845 0.0927
H -1.116 7.193 -4.361 -0.0001 -0.0015 -0.0014
H -4.134 6.104 -3.510 0.0001 -0.0014 -0.0015
H -1.883 1.947 -5.339 0.0001 0.0000 0.0002
H 0.019 -2.058 -3.900 0.0000 0.0002 0.0002
H 3.323 -2.713 2.334 0.0000 -0.0001 -0.0003
H 4.871 -3.103 -1.844 -0.0004 -0.0003 0.0001
H -0.595 -6.061 -0.198 0.0001 0.0000 0.0000
H -2.366 -6.528 3.972 0.0001 0.0002 0.0000
H -0.664 -4.946 8.018 0.0000 0.0000 -0.0001
H 1.914 1.385 3.158 -0.0001 0.0000 0.0001
H 0.008 5.386 1.720 0.0001 0.0001 0.0002